Conformers (calculated, isolated molecules, atoms numbered as in the SMILES, hydrogens last, ±0.4 kJ/mol)

COCCSC(=O)Cc1ccccc1

conformer: shape | relative energy (kJ/mol)
1: C1-O2-C3-C4 -172°; O2-C3-C4-S5 68°; C3-C4-S5-C6 82°; C4-S5-C6-O7 4°; S5-C6-C8-C9 96° | 0.00
2: C1-O2-C3-C4 -174°; O2-C3-C4-S5 68°; C3-C4-S5-C6 81°; C4-S5-C6-O7 3°; S5-C6-C8-C9 95° | 0.05
3: C1-O2-C3-C4 -177°; O2-C3-C4-S5 -178°; C3-C4-S5-C6 -81°; C4-S5-C6-O7 -3°; S5-C6-C8-C9 -97° | 0.61
4: C1-O2-C3-C4 80°; O2-C3-C4-S5 -178°; C3-C4-S5-C6 79°; C4-S5-C6-O7 4°; S5-C6-C8-C9 93° | 2.47
5: C1-O2-C3-C4 -124°; O2-C3-C4-S5 62°; C3-C4-S5-C6 74°; C4-S5-C6-O7 8°; S5-C6-C8-C9 87° | 2.68

CC(C)c1ccnc(CSc2ccccn2)c1

1: C1-C2-C4-C5 119°; N7-C8-C9-S10 84°; C8-C9-S10-C11 84°; C9-S10-C11-C12 -172° | 0.00
2: C1-C2-C4-C5 -121°; N7-C8-C9-S10 82°; C8-C9-S10-C11 84°; C9-S10-C11-C12 -172° | 0.03
3: C1-C2-C4-C5 118°; N7-C8-C9-S10 80°; C8-C9-S10-C11 84°; C9-S10-C11-C12 -173° | 0.07
4: C1-C2-C4-C5 -65°; N7-C8-C9-S10 -134°; C8-C9-S10-C11 -95°; C9-S10-C11-C12 -176° | 3.90
5: C1-C2-C4-C5 38°; N7-C8-C9-S10 -121°; C8-C9-S10-C11 -95°; C9-S10-C11-C12 -179° | 4.38

C(=C/c1ccoc1)/c1cccnc1

1: C1-C2-C3-C4 -20°; C2-C1-C8-C9 -45° | 0.00
2: C1-C2-C3-C4 16°; C2-C1-C8-C9 -134° | 0.22
3: C1-C2-C3-C4 -160°; C2-C1-C8-C9 50° | 4.01
4: C1-C2-C3-C4 -164°; C2-C1-C8-C9 -122° | 4.46

C(=C\c1ccoc1)/c1cccnc1

1: C1-C2-C3-C4 1°; C2-C1-C8-C9 5° | 0.00
2: C1-C2-C3-C4 -157°; C2-C1-C8-C9 11° | 6.91
3: C1-C2-C3-C4 180°; C2-C1-C8-C9 180° | 8.98

C=C(C)c1cccc(CCOC)c1

1: C1-C2-C4-C5 -151°; C7-C8-C9-C10 92°; C8-C9-C10-O11 180°; C9-C10-O11-C12 -180° | 0.00
2: C1-C2-C4-C5 154°; C7-C8-C9-C10 -85°; C8-C9-C10-O11 180°; C9-C10-O11-C12 -180° | 0.02
3: C1-C2-C4-C5 28°; C7-C8-C9-C10 93°; C8-C9-C10-O11 180°; C9-C10-O11-C12 -179° | 0.08
4: C1-C2-C4-C5 -152°; C7-C8-C9-C10 101°; C8-C9-C10-O11 68°; C9-C10-O11-C12 -177° | 0.50
5: C1-C2-C4-C5 29°; C7-C8-C9-C10 101°; C8-C9-C10-O11 68°; C9-C10-O11-C12 -177° | 0.56

CC(=O)c1cccc(NC(=O)CCO)c1

1: C1-C2-C4-C5 0°; C7-C8-N9-C10 -1°; C8-N9-C10-O11 -1°; N9-C10-C12-C13 168°; C10-C12-C13-O14 65°; hydrogen bond O14-H···O11 2.08 Å | 0.00
2: C1-C2-C4-C5 179°; C7-C8-N9-C10 -176°; C8-N9-C10-O11 -2°; N9-C10-C12-C13 173°; C10-C12-C13-O14 64°; hydrogen bond O14-H···O11 2.11 Å | 1.52
3: C1-C2-C4-C5 -1°; C7-C8-N9-C10 1°; C8-N9-C10-O11 0°; N9-C10-C12-C13 44°; C10-C12-C13-O14 -72°; hydrogen bond N9-H···O14 1.97 Å | 2.44
4: C1-C2-C4-C5 -180°; C7-C8-N9-C10 178°; C8-N9-C10-O11 0°; N9-C10-C12-C13 -45°; C10-C12-C13-O14 72°; hydrogen bond N9-H···O14 1.98 Å | 2.97